## Conformers (calculated, gas phase, atoms numbered as in the SMILES, hydrogens last, ±0.1 kcal/mol)

### FC(F)[C@H]1C[C@@H](CCCNN[C@@H]2CCc3onnc32)C1

conformer: shape | relative energy (kcal/mol)
1: F1-C2-C4-C5 -52°; C5-C6-C7-C8 -80°; C6-C7-C8-C9 60°; C7-C8-C9-N10 61°; C8-C9-N10-N11 -174° | 0.00
2: F1-C2-C4-C5 69°; C5-C6-C7-C8 167°; C6-C7-C8-C9 63°; C7-C8-C9-N10 177°; C8-C9-N10-N11 -62° | 0.09
3: F1-C2-C4-C5 -171°; C5-C6-C7-C8 48°; C6-C7-C8-C9 175°; C7-C8-C9-N10 -61°; C8-C9-N10-N11 -57° | 0.48
4: F1-C2-C4-C5 -54°; C5-C6-C7-C8 166°; C6-C7-C8-C9 56°; C7-C8-C9-N10 56°; C8-C9-N10-N11 177° | 0.85

### c1ccc2c3c(ccc2c1)CCCS3

conformer: shape; relative energy (kcal/mol)
1: differs in other angles; 0.00
2: differs in other angles; 1.52

### CC(=O)[C@@H]1CC[C@@H](N)C[C@@H]1C(F)(F)F

conformer: shape | relative energy (kcal/mol)
1: C1-C2-C4-C5 -120°; C6-C7-N8-H24 -176°; C9-C10-C11-F12 179°; C2 on C4 axial; N8 on C7 axial; C11 on C10 equatorial | 0.00
2: C1-C2-C4-C5 -167°; C6-C7-N8-H24 -175°; C9-C10-C11-F12 54°; C2 on C4 equatorial; N8 on C7 equatorial; C11 on C10 axial | 2.28
3: C1-C2-C4-C5 -120°; C6-C7-N8-H24 -66°; C9-C10-C11-F12 60°; C2 on C4 axial; N8 on C7 axial; C11 on C10 equatorial | 2.34
4: C1-C2-C4-C5 19°; C6-C7-N8-H24 -61°; C9-C10-C11-F12 174°; C2 on C4 equatorial; N8 on C7 equatorial; C11 on C10 axial | 3.01
5: C1-C2-C4-C5 57°; C6-C7-N8-H24 -177°; C9-C10-C11-F12 -61°; C2 on C4 axial; N8 on C7 axial; C11 on C10 equatorial | 4.62